**Tautomeric equilibria (computed, gas phase, 298.15 K, ±0.4 to 0.9 kcal/mol)**

| tautomer A | tautomer B | ΔH (A to B) (kcal/mol) | ΔG (A to B) (kcal/mol) |
| --- | --- | --- | --- |
| CC(=O)NC1CCC(C(F)(F)F)CC1 | CC(O)=NC1CCC(C(F)(F)F)CC1 | 14.2 | 15.0 |
| CC(=O)NC1CCC(C(F)(F)F)CC1 | C=C(O)NC1CCC(C(F)(F)F)CC1 | 24.7 | 25.7 |
| O=CCC(O)Cc1ccccc1 | OC=CC(O)Cc1ccccc1 | 7.3 | 7.5 |
| NC1CC(=O)NC1=O | NC1CC(=O)N=C1O | 16.9 | 16.9 |
| NC1CC(=O)NC1=O | NC1=CC(O)=NC1O | 27.3 | 27.5 |
| NC1CC(=O)NC1=O | NC1C=C(O)NC1=O | 23.9 | 23.8 |
| NC1CC(=O)NC1=O | N=C1C=C(O)NC1O | 35.1 | 35.3 |
| CC(=O)NC(Cl)c1ccns1 | C=C(O)NC(Cl)c1ccns1 | 22.4 | 23.4 |
| CC(=O)NC(Cl)c1ccns1 | CC(O)=NC(Cl)c1ccns1 | 11.5 | 12.2 |
| NC(=O)CSSCC=O | N=C(O)CSSC=CO | 17.7 | 17.7 |
| NC(=O)CSSCC=O | N=C(O)CSSCC=O | 14.3 | 13.5 |
| NC(=O)CSSCC=O | NC(O)=CSSCC=O | 19.0 | 19.2 |
| NC(=O)CSSCC=O | NC(=O)CSSC=CO | 6.4 | 6.0 |
| COC(=O)Nc1c(Cn2ccnc2N)cc(N)nc1F | COC(O)=Nc1c(Cn2cc[nH]c2=N)cc(N)nc1F | 28.2 | 27.2 |
| COC(=O)Nc1c(Cn2ccnc2N)cc(N)nc1F | COC(=O)Nc1c(Cn2cc[nH]c2=N)cc(N)nc1F | 9.0 | 8.5 |
| COC(=O)Nc1c(Cn2ccnc2N)cc(N)nc1F | COC(O)=Nc1c(Cn2cc[nH]c2=N)cc(=N)[nH]c1F | 47.4 | 47.0 |
| COC(=O)Nc1c(Cn2ccnc2N)cc(N)nc1F | COC(O)=Nc1c(Cn2ccnc2N)cc(=N)[nH]c1F | 38.8 | 38.0 |
| CC(C)(C)C=CC=CN | CC(C)(C)C=CCC=N | 3.1 | 3.1 |
| Nc1nc(=O)[nH]cc1S | N=c1[nH]c(=O)[nH]cc1S | 3.3 | 3.2 |
| Nc1nc(=O)[nH]cc1S | NC1=NC(O)=NCC1=S | 23.7 | 23.6 |
| Nc1nc(=O)[nH]cc1S | N=c1nc(O)[nH]cc1S | 14.4 | 14.6 |
| Nc1nc(=O)[nH]cc1S | N=C1N=C(O)NCC1=S | 30.8 | 30.9 |
| NCNC(=O)c1cccc(Br)c1 | NCN=C(O)c1cccc(Br)c1 | 10.4 | 11.0 |
| CC(=O)Oc1cccc(C(=O)OCBr)c1 | C=C(O)Oc1cccc(C(=O)OCBr)c1 | 26.4 | 26.3 |
| CC(=O)NCC(=N)C(N)=O | CC(=O)NC=C(N)C(=N)O | 13.5 | 13.0 |
| CC(=O)NCC(=N)C(N)=O | C=C(O)N=CC(N)C(N)=O | 26.2 | 26.2 |
| CC(=O)NCC(=N)C(N)=O | C=C(O)N=CC(=N)C(N)O | 46.8 | 46.9 |
| CC(=O)NCC(=N)C(N)=O | C=C(O)NCC(=N)C(=N)O | 36.4 | 36.7 |
| CC(=O)OC(O)C(=O)OCCc1ccccc1 | C=C(O)OC(=O)C(O)OCCc1ccccc1 | 30.9 | 31.1 |
| CC(=O)OC(O)C(=O)OCCc1ccccc1 | CC(=O)OC(O)=C(O)OCCc1ccccc1 | 31.2 | 31.1 |
| CC(=O)OC(O)C(=O)OCCc1ccccc1 | CC(=O)OC(=O)C(O)OCCc1ccccc1 | 11.9 | 11.9 |
| CC(=O)OC(O)C(=O)OCCc1ccccc1 | C=C(O)OC(O)C(=O)OCCc1ccccc1 | 26.6 | 27.2 |